Calculated enthalpies of isomers of C9H14ClF2NO2S (isolated molecules, 298.15 K, from a machine-learned potential, ±0.3 kcal/mol):

isomer	relative enthalpy (kcal/mol)
OCCC(F)(F)[C@H]1CC[C@H](Cl)S[C@H]1/C=N\O	2.9
OCCC(F)(F)[C@H]1CC[C@H](Cl)S[C@@H]1/C=N\O	2.3
OCCC(F)(F)[C@H]1CC[C@@H](Cl)S[C@H]1/C=N/O	1.1
OCCC(F)(F)[C@H]1CC[C@@H](Cl)S[C@@H]1/C=N/O	0.0